Geometry of CO[C@H]1NC[C@H](C(=O)O[C@H]2CCCCN2C)N1, C11H21N3O3 (calculated, gas phase, Å, at the energy minimum):

Rotational constants (GHz): 1.363, 0.192, 0.183

38
CO[C@H]1NC[C@H](C(=O)O[C@H]2CCCCN2C)N1 C11H21N3O3
H 0.6246 1.6857 -1.4677
H -5.2852 -2.4915 2.7960
N 2.3820 0.5336 -1.7115
O 0.4819 -0.1899 -0.6316
C 3.2765 1.6534 -2.0036
H -4.7403 -4.1538 2.4899
H -3.7035 -3.0273 3.4029
H -1.0573 -2.7232 1.6100
H 2.2282 0.8161 0.9635
C 1.7237 1.5992 0.3944
O -3.8304 -2.7670 1.3464
H 4.0860 1.2668 -2.6220
H 4.4834 3.1112 -1.0001
N -2.9298 -1.1697 -0.0280
C -0.8094 0.0047 -0.3459
H 0.8441 1.9228 0.9505
N -2.3410 -1.2058 2.2524
C -3.4310 -1.4260 1.3082
H 2.7522 2.4226 -2.5982
H -2.2757 -0.2090 2.4237
C 3.8237 2.2838 -0.7369
H 2.1404 3.5677 -0.3641
H 1.3194 -0.9401 -2.7549
H -0.2607 -1.1682 1.8758
C -1.4787 -1.2982 0.0214
C -4.4160 -3.1221 2.5841
H -4.2745 -0.7708 1.5464
C -1.1653 -1.6464 1.5084
H 2.7943 -0.3694 -3.5383
C 1.2671 0.9856 -0.9133
C 1.9257 -0.0633 -2.9594
H -1.1097 -2.0791 -0.6406
O -1.3592 1.0807 -0.3373
H 3.0419 3.1601 1.0859
C 2.6760 2.7592 0.1411
H -3.1571 -0.2172 -0.2845
H 4.4172 1.5416 -0.1996
H 1.3365 0.6432 -3.5634